# Isomers of C16H26NOP (computed, isolated molecules, 298.15 K, ±1.2 kJ/mol)

isomer                                          enthalpy above the lowest of these (kJ/mol)
C[C@@H](CO[C@@]12CCC[C@H]1CC2)c1[nH]ccc1P(C)C   90
C[C@@H](CO[C@@]12CCC[C@@H]1CC2)c1[nH]ccc1P(C)C  3
C[C@@H](CO[C@]12CCC[C@H]1CC2)c1[nH]ccc1P(C)C    0